Calculated enthalpies of isomers (isolated molecules, 298.15 K, from a machine-learned potential, ±0.3 kcal/mol):

C4H5BF2O2

isomer: ΔH relative to the lowest isomer listed (kcal/mol)
OB(O)C=C=CC(F)F: 0.0
OB(O)CC#CC(F)F: 5.8
OB(O)C1=C[C@H]1C(F)F: 16.7

C4H8FNO

NCC[C@H](F)C=O: 0.0
CO/C=N/CCF: 8.6
ON1CC[C@H](F)C1: 28.4
CO[C@H]1C[N@]1CF: 31.3

C14H17Br2F3N2O3

FC(F)(F)O[C@]12CCOC[C@@]1(COc1ncc(Br)[nH]1)CC[C@H](Br)C2: 0.0
FC(F)(F)O[C@]12CCOC[C@@]1(COc1ncc(Br)[nH]1)CC[C@@H](Br)C2: 0.7
FC(F)(F)O[C@]12CCOC[C@]1(COc1ncc(Br)[nH]1)CC[C@@H](Br)C2: 1.2
FC(F)(F)O[C@]12CCOC[C@]1(COc1ncc(Br)[nH]1)CC[C@H](Br)C2: 4.4